Relaxed molecules: calculated positions (Å); atoms in the order of the SMILES, hydrogens last

COO[C@H]1C[C@@H](c2ccccc2)CO1:

Bonds of each atom but hydrogen, with their lengths:
C1: O2 1.416, H15 1.089, H16 1.089, H17 1.088
O2: C1 1.416, O3 1.451
O3: O2 1.451, C4 1.413
C4: O3 1.413, C5 1.526, O14 1.400, H18 1.087
C5: C4 1.526, C6 1.546, H19 1.087, H20 1.087
C6: C5 1.546, C7 1.506, C13 1.538, H21 1.089
C7: C6 1.506, C8 1.393, C12 1.398
C8: C7 1.393, C9 1.391, H22 1.083
C9: C8 1.391, C10 1.389, H23 1.082
C10: C9 1.389, C11 1.393, H24 1.080
C11: C10 1.393, C12 1.388, H25 1.081
C12: C7 1.398, C11 1.388, H26 1.083
C13: C6 1.538, O14 1.425, H27 1.087, H28 1.092
O14: C4 1.400, C13 1.425

C6 [C@@H]: H21, C7, C13 clockwise seen from C5

{"atoms": ["C", "O", "O", "C", "C", "C", "C", "C", "C", "C", "C", "C", "C", "O", "H", "H", "H", "H", "H", "H", "H", "H", "H", "H", "H", "H", "H", "H"],
 "positions": [[2.722, -1.339, -2.44], [3.078, -1.75, -1.133], [2.205, -1.031, -0.224], [1.293, -1.975, 0.299], [0.503, -1.223, 1.366], [-0.818, -0.833, 0.664], [-1.147, 0.636, 0.707], [-2.388, 1.075, 1.163], [-2.698, 2.431, 1.194], [-1.766, 3.368, 0.765], [-0.523, 2.94, 0.304], [-0.217, 1.586, 0.274], [-0.604, -1.358, -0.766], [0.359, -2.402, -0.652], [3.449, -1.829, -3.086], [2.811, -0.258, -2.539], [1.716, -1.668, -2.691], [1.842, -2.852, 0.632], [0.316, -1.878, 2.213], [1.059, -0.358, 1.719], [-1.639, -1.386, 1.118], [-3.116, 0.349, 1.502], [-3.665, 2.754, 1.555], [-2.002, 4.422, 0.79], [0.208, 3.663, -0.03], [0.753, 1.262, -0.082], [-1.501, -1.783, -1.209], [-0.226, -0.562, -1.411]]}

C=CCO[SiH2]C(C)(C)C:

Bonds of each atom but hydrogen, with their lengths:
C1: C2 1.330, H10 1.081, H11 1.079
C2: C1 1.330, C3 1.493, H12 1.084
C3: C2 1.493, O4 1.412, H13 1.097, H14 1.095
O4: C3 1.412, Si5 1.641
Si5: O4 1.641, C6 1.868, H15 1.483, H16 1.484
C6: Si5 1.868, C7 1.531, C8 1.531, C9 1.531
C7: C6 1.531, H17 1.093, H18 1.090, H19 1.092
C8: C6 1.531, H20 1.093, H21 1.091, H22 1.092
C9: C6 1.531, H23 1.091, H24 1.094, H25 1.091

{"atoms": ["C", "C", "C", "O", "Si", "C", "C", "C", "C", "H", "H", "H", "H", "H", "H", "H", "H", "H", "H", "H", "H", "H", "H", "H", "H"],
 "positions": [[3.128, 0.357, -1.838], [3.521, 0.06, -0.603], [2.598, -0.206, 0.54], [1.249, -0.075, 0.144], [-0.002, -0.405, 1.153], [-1.578, -0.008, 0.232], [-1.667, -0.862, -1.036], [-2.771, -0.313, 1.141], [-1.589, 1.475, -0.149], [2.077, 0.424, -2.082], [3.848, 0.538, -2.621], [4.577, -0.006, -0.365], [2.784, -1.216, 0.925], [2.818, 0.492, 1.355], [0.111, 0.415, 2.383], [0.034, -1.834, 1.552], [-2.587, -0.628, -1.578], [-0.825, -0.672, -1.702], [-1.679, -1.928, -0.801], [-3.704, -0.08, 0.621], [-2.744, 0.283, 2.055], [-2.804, -1.367, 1.424], [-0.745, 1.726, -0.793], [-2.51, 1.714, -0.688], [-1.542, 2.116, 0.733]]}

COC[C@H]1C=C1NC(C)=O:

Bonds of each atom but hydrogen, with their lengths:
C1: O2 1.409, H11 1.095, H12 1.086, H13 1.095
O2: C1 1.409, C3 1.415
C3: O2 1.415, C4 1.503, H14 1.096, H15 1.098
C4: C3 1.503, C5 1.517, C6 1.482, H16 1.089
C5: C4 1.517, C6 1.299, H17 1.072
C6: C4 1.482, C5 1.299, N7 1.360
N7: C6 1.360, C8 1.385, H18 1.007
C8: N7 1.385, C9 1.502, O10 1.211
C9: C8 1.502, H19 1.090, H20 1.090, H21 1.083
O10: C8 1.211

{"atoms": ["C", "O", "C", "C", "C", "C", "N", "C", "C", "O", "H", "H", "H", "H", "H", "H", "H", "H", "H", "H", "H"],
 "positions": [[-1.42, -0.755, 3.233], [-0.746, -1.026, 2.026], [-1.547, -0.712, 0.902], [-0.784, -1.095, -0.335], [-0.756, -0.196, -1.557], [0.309, -0.216, -0.814], [1.578, 0.16, -0.501], [2.367, 1.039, -1.225], [1.754, 1.568, -2.49], [3.472, 1.334, -0.828], [-1.684, 0.305, 3.308], [-0.75, -1.014, 4.048], [-2.336, -1.349, 3.315], [-1.77, 0.361, 0.884], [-2.497, -1.259, 0.962], [-0.674, -2.17, -0.466], [-1.284, 0.122, -2.434], [1.974, -0.179, 0.36], [1.502, 0.746, -3.16], [0.83, 2.101, -2.265], [2.464, 2.234, -2.965]]}

N#CCOCOCC(=O)O:

Bonds of each atom but hydrogen, with their lengths:
N1: C2 1.156
C2: N1 1.156, C3 1.475
C3: C2 1.475, O4 1.408, H11 1.086, H12 1.091
O4: C3 1.408, C5 1.409
C5: O4 1.409, O6 1.396, H13 1.087, H14 1.091
O6: C5 1.396, C7 1.404
C7: O6 1.404, C8 1.513, H15 1.092, H16 1.087
C8: C7 1.513, O9 1.201, O10 1.345
O9: C8 1.201
O10: C8 1.345, H17 0.965

{"atoms": ["N", "C", "C", "O", "C", "O", "C", "C", "O", "O", "H", "H", "H", "H", "H", "H", "H"],
 "positions": [[0.73, 3.027, 0.232], [0.394, 2.276, 1.044], [0.01, 1.307, 2.088], [0.335, -0.015, 1.729], [-0.671, -0.647, 0.971], [-0.945, 0.025, -0.221], [0.083, -0.058, -1.174], [0.1, -1.398, -1.876], [-0.566, -2.355, -1.587], [0.993, -1.386, -2.882], [0.566, 1.543, 2.991], [-1.057, 1.415, 2.291], [-0.313, -1.659, 0.799], [-1.613, -0.653, 1.521], [1.067, 0.117, -0.734], [-0.088, 0.725, -1.909], [0.973, -2.264, -3.281]]}